Calculated isomers (gas phase, 298.15 K):

**C7H13FN2O (±0.009 eV)**

isomer	ΔH relative to the lowest isomer listed (eV)
NC(=O)C[C@H]1NCCC[C@@H]1F	0.000
NC(=O)C[C@H]1NCCC[C@H]1F	0.065

**C9H9NO4S (±0.03 eV)**

isomer	ΔH relative to the lowest isomer listed (eV)
CSc1cccc(C(=O)OC[N+](=O)[O-])c1	0.000
O=[N+]([O-])COC(=S)COc1ccccc1	1.293

**C6H7BN6O3S2 (±0.012 eV)**

isomer	ΔH relative to the lowest isomer listed (eV)
O/N=C\c1nsnc1[C@H](CB(O)O)c1nnns1	0.000
O/N=C/c1nsnc1[C@H](CB(O)O)c1nnns1	0.080

**C9H10N2O5 (±0.011 eV)**

isomer	ΔH relative to the lowest isomer listed (eV)
C=C(C(C)=O)[C@]1(O)OC[C@]1(NO)C(=O)C#N	0.000
C=C(C(C)=O)[C@]1(O)OC[C@@]1(NO)C(=O)C#N	0.103